# Effects of one substituent, computed (gas phase, 298.15 K, machine-learned potential, ±2 kJ/mol)

## Bond dissociation enthalpy

| substituent | molecule | product | bond dissociation enthalpy (kJ/mol) |
| --- | --- | --- | --- |
| H | CP(C)CC=O | [CH2]P(C)C + [CH]=O | 331.2 |
| methyl | CC(=O)CP(C)C | C[C]=O + [CH2]P(C)C | 333.1 |
| allyl | C=CCC(=O)CP(C)C | C=CC[C]=O + [CH2]P(C)C | 335.3 |
| 2-oxopropyl | CC(=O)CC(=O)CP(C)C | CC(=O)C[C]=O + [CH2]P(C)C | 337.3 |
| chloro | CP(C)CC(=O)Cl | [CH2]P(C)C + O=[C]Cl | 348.0 |
| amino | CP(C)CC(N)=O | [CH2]P(C)C + N[C]=O | 348.8 |
| trifluoromethyl | CP(C)CC(=O)C(F)(F)F | [CH2]P(C)C + O=[C]C(F)(F)F | 352.0 |

| substituent | molecule | product | bond dissociation enthalpy (kJ/mol) |
| --- | --- | --- | --- |
| vinyl | C=Cc1ccc2c(S)c[nH]c2c1 | C=Cc1[c]c2[nH]cc(S)c2cc1 + [H] | 473.6 |
| methoxy | COc1ccc2c(S)c[nH]c2c1 | COc1[c]c2[nH]cc(S)c2cc1 + [H] | 473.9 |
| H | Sc1c[nH]c2ccccc12 | Sc1c[nH]c2[c]cccc12 + [H] | 474.7 |
| hydroxymethyl | OCc1ccc2c(S)c[nH]c2c1 | OCc1[c]c2[nH]cc(S)c2cc1 + [H] | 477.1 |
| acetamido | CC(=O)Nc1ccc2c(S)c[nH]c2c1 | CC(=O)Nc1[c]c2[nH]cc(S)c2cc1 + [H] | 477.5 |
| formyl | O=Cc1ccc2c(S)c[nH]c2c1 | O=Cc1[c]c2[nH]cc(S)c2cc1 + [H] | 479.4 |
| carboxy | O=C(O)c1ccc2c(S)c[nH]c2c1 | O=C(O)c1[c]c2[nH]cc(S)c2cc1 + [H] | 484.6 |
| fluoro | Fc1ccc2c(S)c[nH]c2c1 | Fc1[c]c2[nH]cc(S)c2cc1 + [H] | 486.4 |

## Hydration of the carbonyl group with O

| substituent | molecule | product | reaction enthalpy (kJ/mol) |
| --- | --- | --- | --- |
| peroxycarboxy | NC(=O)CC(=O)CC(=O)OO | NC(=O)CC(O)(O)CC(=O)OO | -50.1 |
| cyano | N#CCC(=O)CC(N)=O | N#CCC(O)(O)CC(N)=O | -48.0 |
| fluoro | NC(=O)CC(=O)CF | NC(=O)CC(O)(O)CF | -45.1 |
| methoxy | COCC(=O)CC(N)=O | COCC(O)(O)CC(N)=O | -40.6 |
| 4-methylphenyl | Cc1ccc(CC(=O)CC(N)=O)cc1 | Cc1ccc(CC(O)(O)CC(N)=O)cc1 | -37.1 |
| 4-aminophenyl | NC(=O)CC(=O)Cc1ccc(N)cc1 | NC(=O)CC(O)(O)Cc1ccc(N)cc1 | -35.9 |
| H | CC(=O)CC(N)=O | CC(O)(O)CC(N)=O | -33.2 |
| trimethylsilyl | C[Si](C)(C)CC(=O)CC(N)=O | C[Si](C)(C)CC(O)(O)CC(N)=O | -11.7 |